Deprotonation enthalpies, calculated (isolated molecules, 298.15 K, ±2 kJ/mol)

CC(=O)NC1CCC(S(C)(=O)=O)C(N)C1:

ion formed: atom | deprotonation enthalpy (kJ/mol)
CC(=O)[N-]C1CCC(S(C)(=O)=O)C(N)C1: N | 1468
CC(=O)NC1CC[C-](S(C)(=O)=O)C(N)C1: C | 1503
[CH2-]S(=O)(=O)C1CCC(NC(C)=O)CC1N: C | 1504
CC(=O)NC1CCC(S(C)(=O)=O)C([NH-])C1: N | 1532
[CH2-]C(=O)NC1CCC(S(C)(=O)=O)C(N)C1: C | 1553

ON1CCCC1:

[O-]N1CCCC1: O | 1573

C#Cc1cc(CC)cc(OC)n1:

[C-]#Cc1cc(CC)cc(OC)n1: C | 1543

CC(=O)Nc1ccc(Oc2ccccc2)cc1:

CC(=O)[N-]c1ccc(Oc2ccccc2)cc1: N | 1441
[CH2-]C(=O)Nc1ccc(Oc2ccccc2)cc1: C | 1524

CC(=O)NCOC(=O)c1cccc(C=O)c1:

CC(=O)[N-]COC(=O)c1cccc(C=O)c1: N | 1457
[CH2-]C(=O)NCOC(=O)c1cccc(C=O)c1: C | 1523

C#CCC(=O)CCC:

C#C[CH-]C(=O)CCC: C | 1461
C#CCC(=O)[CH-]CC: C | 1510
[C-]#CCC(=O)CCC: C | 1557

OB(O)C=C=Cc1ccc(Cl)cc1:

[O-]B(O)C=C=Cc1ccc(Cl)cc1: O | 1460

C#Cc1cccnc1S(C)(=O)=O:

[C-]#Cc1cccnc1S(C)(=O)=O: C | 1497
C#Cc1cccnc1S([CH2-])(=O)=O: C | 1520